**Bonds broken and formed, computed (gas phase, 298.15 K, bond dissociation enthalpies in kJ/mol, ±3 kJ/mol)**

CC(=O)Nc1cccc2cc(C(C)=O)[nH]c12 + O (water) -> CC(=O)Nc1cccc2cc(O)[nH]c12 + CC=O (acetaldehyde); broken C-C in CC(=O)Nc1cccc2cc(C(C)=O)[nH]c12 447, O-H in O (water) 496; formed C-O in CC(=O)Nc1cccc2cc(O)[nH]c12 489, C-H in CC=O (acetaldehyde) 373; ΔH 943 - 862 = 81 kJ/mol

CC(=O)Nc1cccc2cc(S(C)(=O)=O)[nH]c12 + O (water) -> CC(=O)O (acetic acid) + CS(=O)(=O)c1cc2cccc(N)c2[nH]1; broken C-N in CC(=O)Nc1cccc2cc(S(C)(=O)=O)[nH]c12 336, O-H in O (water) 496; formed C-O in CC(=O)O (acetic acid) 457, N-H in CS(=O)(=O)c1cc2cccc(N)c2[nH]1 358; ΔH 832 - 815 = 17 kJ/mol

CC(=O)Oc1cc2cccc(C#N)c2[nH]1 + N (ammonia) -> N#Cc1cccc2cc(N)[nH]c12 + CC(=O)O (acetic acid); broken C-O in CC(=O)Oc1cc2cccc(C#N)c2[nH]1 445, N-H in N (ammonia) 449; formed C-N in N#Cc1cccc2cc(N)[nH]c12 464, O-H in CC(=O)O (acetic acid) 457; ΔH 894 - 921 = -27 kJ/mol

CC(=O)Oc1cc2cccc(C(N)=O)c2[nH]1 + [H][H] (hydrogen) -> CC(=O)Oc1cc2cccc(C=O)c2[nH]1 + N (ammonia); broken C-N in CC(=O)Oc1cc2cccc(C(N)=O)c2[nH]1 416, H-H in [H][H] (hydrogen) 435; formed C-H in CC(=O)Oc1cc2cccc(C=O)c2[nH]1 386, N-H in N (ammonia) 449; ΔH 851 - 835 = 16 kJ/mol